# Calculated vibrations (gas phase, harmonic)

## CS(=O)(=O)[C@H]1S[C@@H](Br)CCNC[C@@]1(C=O)B(O)O, C8H15BBrNO5S2

Vibrational wavenumbers, cm⁻¹: 32, 48, 76, 82, 88, 104, 120, 148, 155, 167, 183, 198, 209, 219, 235, 253, 259, 284, 295, 332, 337, 357, 362, 402, 414, 492, 499, 516, 552, 594, 606, 654, 668, 683, 704, 734, 748, 779, 807, 865, 880, 910, 919, 945, 977, 989, 996, 1027, 1047, 1076, 1091, 1110, 1117, 1125, 1153, 1169, 1177, 1191, 1227, 1253, 1271, 1300, 1310, 1345, 1350, 1366, 1378, 1387, 1407, 1425, 1450, 1458, 1466, 1483, 1498, 1514, 1517, 1761, 2922, 2975, 3010, 3060, 3062, 3072, 3089, 3109, 3121, 3126, 3168, 3178, 3569, 3724, 3844
Zero-point energy: 6.841 eV
Entropy at 298.15 K (vibrations below 60 cm^-1 counted as 60): 600.5 J/(mol K)
Rotational constants (GHz): 0.427, 0.202, 0.172

## NC/C=C/C=C/C1CC1, C8H13N

Vibrational wavenumbers, cm⁻¹: 45, 69, 84, 106, 188, 230, 237, 289, 371, 398, 439, 519, 590, 780, 792, 824, 838, 855, 881, 920, 935, 963, 1015, 1025, 1041, 1050, 1081, 1112, 1133, 1145, 1166, 1195, 1204, 1229, 1242, 1302, 1320, 1331, 1362, 1410, 1426, 1472, 1511, 1515, 1655, 1676, 1716, 2992, 3054, 3129, 3134, 3146, 3150, 3151, 3155, 3158, 3234, 3247, 3502, 3591
Zero-point energy: 5.290 eV
Entropy at 298.15 K (vibrations below 60 cm^-1 counted as 60): 417.0 J/(mol K)
Rotational constants (GHz): 6.868, 0.478, 0.471

## NC/C=C\C=C/C1CC1, C8H13N

Vibrational wavenumbers, cm⁻¹: 55, 85, 108, 139, 172, 239, 277, 285, 350, 429, 506, 565, 701, 765, 782, 792, 836, 856, 869, 901, 920, 958, 986, 989, 1005, 1050, 1064, 1076, 1115, 1143, 1163, 1178, 1206, 1220, 1242, 1277, 1327, 1344, 1392, 1443, 1472, 1474, 1503, 1512, 1658, 1689, 1690, 3016, 3053, 3130, 3139, 3143, 3148, 3156, 3166, 3188, 3230, 3244, 3501, 3589
Zero-point energy: 5.301 eV
Entropy at 298.15 K (vibrations below 60 cm^-1 counted as 60): 408.2 J/(mol K)
Rotational constants (GHz): 2.401, 1.003, 0.789